**Bonds broken and formed, calculated (isolated molecules, 298.15 K, bond dissociation enthalpies in kJ/mol, from a machine-learned potential, ±1.8 kJ/mol)**

CCCOCN + [H][H] (hydrogen) -> CN (methylamine) + CCCO (1-propanol); broken C-O in CCCOCN 350.3, H-H in [H][H] (hydrogen) 435.4; formed C-H in CN (methylamine) 387.8, O-H in CCCO (1-propanol) 437.6; ΔH 785.7 - 825.4 = -39.7 kJ/mol